Geometry and vibrations (calculated, gas phase, Å, at the energy minimum)

c1csc(CO[C@@]23CCSC[C@@H]2CCN3)c1, C12H17NOS2

Harmonic vibrations (cm^-1): 33, 47, 51, 74, 112, 160, 172, 179, 224, 265, 304, 324, 338, 362, 428, 472, 496, 530, 571, 576, 627, 635, 663, 674, 685, 707, 713, 740, 764, 807, 832, 842, 866, 872, 911, 916, 926, 960, 992, 1019, 1038, 1044, 1062, 1067, 1078, 1095, 1100, 1129, 1143, 1178, 1198, 1203, 1221, 1248, 1251, 1263, 1264, 1287, 1300, 1311, 1324, 1360, 1364, 1378, 1384, 1398, 1401, 1448, 1465, 1469, 1474, 1482, 1508, 1512, 1543, 1579, 3025, 3032, 3048, 3050, 3058, 3063, 3066, 3070, 3087, 3098, 3103, 3116, 3117, 3200, 3222, 3253, 3537
Zero-point energy: 173.8 kcal/mol
Entropy at 298.15 K (vibrations below 60 cm^-1 counted as 60): 508.0 J/(mol K)
Rotational constants (GHz): 0.682, 0.340, 0.298

33
c1csc(CO[C@@]23CCSC[C@@H]2CCN3)c1 C12H17NOS2
H -0.26 3.68 -0.35
C 0.18 2.88 -0.95
O 1.51 -0.13 0.57
H -1.76 0.10 2.84
H 1.54 -1.85 -1.42
C -0.57 0.60 -0.61
H -0.99 0.71 0.39
H -1.56 -4.22 2.45
C 1.38 -1.11 -2.20
C -1.28 -3.18 2.44
C 1.73 0.28 -1.70
H 1.99 -1.38 -3.07
H 2.08 2.39 -0.25
C -0.89 1.86 -1.41
H -2.16 -0.64 -1.37
H -3.06 -2.18 3.13
C -1.34 -0.87 2.63
H -0.93 -1.52 -0.47
S -0.34 -1.18 -2.76
H 0.53 1.00 2.01
H 0.67 3.34 -1.81
H 1.54 1.01 -2.49
C -2.04 -2.10 2.79
C -1.09 -0.71 -1.18
C 0.96 0.69 -0.45
S 0.28 -2.71 1.93
N 1.12 2.10 -0.12
H 1.80 -0.08 2.56
C -0.07 -1.04 2.17
H -0.80 1.66 -2.47
H -1.90 2.22 -1.22
H 2.79 0.33 -1.45
C 0.96 0.01 1.87

c1csc(CO[C@@]23CCSC[C@H]2CCN3)c1, C12H17NOS2

Harmonic vibrations (cm^-1): 34, 44, 55, 89, 147, 162, 189, 201, 231, 284, 303, 324, 334, 373, 421, 452, 488, 501, 555, 570, 612, 627, 660, 677, 682, 704, 714, 756, 764, 784, 828, 841, 854, 871, 884, 914, 922, 951, 985, 1006, 1018, 1054, 1061, 1074, 1083, 1093, 1100, 1121, 1148, 1180, 1198, 1204, 1211, 1235, 1250, 1254, 1267, 1269, 1304, 1311, 1327, 1353, 1373, 1373, 1380, 1402, 1406, 1451, 1465, 1474, 1482, 1485, 1498, 1500, 1535, 1578, 3018, 3031, 3039, 3055, 3062, 3064, 3068, 3075, 3078, 3099, 3118, 3120, 3122, 3197, 3224, 3253, 3574
Zero-point energy: 173.7 kcal/mol
Entropy at 298.15 K (vibrations below 60 cm^-1 counted as 60): 503.0 J/(mol K)
Rotational constants (GHz): 1.001, 0.267, 0.257

33
c1csc(CO[C@@]23CCSC[C@H]2CCN3)c1 C12H17NOS2
N 1.11 -0.96 0.29
H 0.76 2.20 3.64
H -2.33 0.42 1.76
H 1.25 1.77 -0.49
H 1.66 0.09 2.69
H -1.86 -1.36 -0.06
C 0.21 -1.98 -0.29
H 0.66 -2.96 -0.18
C -0.69 -0.97 1.70
C 0.20 1.59 -0.76
C -1.78 -0.23 2.44
C -0.55 -0.23 -4.17
C 0.80 -0.03 -4.13
H 1.72 -0.53 -0.39
H 2.23 0.88 -2.71
H 0.03 -1.81 -1.35
H 1.47 -0.34 -4.92
H -0.29 2.56 -0.82
C -1.09 -1.86 0.53
O -0.48 0.87 0.24
C 1.12 0.78 2.05
S -1.32 0.38 -2.77
H 1.86 1.40 1.54
H -0.12 -1.56 2.43
C 0.32 -0.04 1.04
H -1.47 -2.82 0.85
H -0.29 2.41 2.24
H -2.48 -0.92 2.91
C 0.19 1.67 2.88
S -1.07 0.75 3.79
C 0.17 0.91 -2.10
C 1.21 0.63 -2.94
H -1.13 -0.71 -4.94

c1csc(/N=N/C2CCCCCCC2)c1, C12H18N2S

Harmonic vibrations (cm^-1): 20, 25, 36, 55, 88, 114, 181, 233, 272, 286, 322, 326, 338, 380, 422, 436, 445, 495, 543, 590, 616, 656, 703, 717, 728, 758, 799, 809, 825, 856, 857, 872, 874, 921, 924, 997, 1007, 1021, 1031, 1051, 1074, 1102, 1116, 1135, 1142, 1170, 1190, 1214, 1244, 1255, 1262, 1289, 1304, 1311, 1318, 1366, 1369, 1384, 1396, 1400, 1402, 1409, 1409, 1417, 1418, 1458, 1479, 1483, 1488, 1490, 1491, 1497, 1501, 1543, 1578, 3007, 3010, 3014, 3019, 3021, 3028, 3028, 3034, 3055, 3059, 3062, 3067, 3071, 3074, 3076, 3221, 3234, 3249
Zero-point energy: 178.8 kcal/mol
Entropy at 298.15 K (vibrations below 60 cm^-1 counted as 60): 504.3 J/(mol K)
Rotational constants (GHz): 0.981, 0.302, 0.288

33
c1csc(/N=N/C2CCCCCCC2)c1 C12H18N2S
C -2.25 0.17 0.19
H 3.66 -2.40 -3.36
H 1.18 2.39 2.08
H 0.67 -1.21 1.55
C 0.70 1.51 1.65
H -1.55 -2.24 2.59
H -1.54 1.79 -0.98
H -1.99 -0.57 2.85
C -0.50 2.01 0.86
H -2.83 -1.77 0.76
H -0.18 2.92 0.35
H -2.90 0.72 0.87
C -1.38 -1.23 2.22
S 2.03 -1.33 -1.91
C 0.10 -0.91 2.44
N -0.06 0.34 -0.88
C 0.45 0.54 2.80
H -1.30 2.31 1.54
C 2.48 -0.88 -4.40
H 0.46 -1.54 3.25
H -1.20 -1.71 0.14
H -0.33 0.94 3.45
N 0.08 0.62 -2.09
H -2.83 -0.02 -0.71
C 2.89 -1.65 -3.35
C 1.43 0.01 -4.04
C -1.90 -1.19 0.79
H 1.36 0.52 3.40
C -1.12 1.12 -0.23
C 1.08 -0.12 -2.72
H 2.90 -0.94 -5.39
H 0.95 0.71 -4.69
H 1.44 1.07 0.97

c1csc(N[C@@]23CCC[C@@H]2[C@@H]2OCC[C@H]2CC3)n1, C14H20N2OS

Harmonic vibrations (cm^-1): 34, 50, 65, 93, 98, 148, 153, 195, 210, 239, 247, 284, 304, 336, 379, 406, 425, 449, 505, 531, 580, 591, 616, 628, 647, 668, 696, 698, 746, 760, 800, 818, 838, 853, 869, 879, 895, 899, 933, 946, 961, 976, 985, 1023, 1039, 1049, 1057, 1076, 1078, 1095, 1110, 1128, 1145, 1170, 1177, 1190, 1205, 1214, 1234, 1247, 1249, 1258, 1260, 1285, 1302, 1315, 1319, 1326, 1334, 1338, 1342, 1359, 1372, 1379, 1389, 1397, 1412, 1438, 1491, 1496, 1498, 1504, 1504, 1509, 1524, 1534, 1543, 1575, 2930, 3003, 3023, 3033, 3038, 3040, 3043, 3055, 3062, 3079, 3083, 3088, 3100, 3117, 3118, 3121, 3127, 3228, 3271, 3606
Zero-point energy: 206.0 kcal/mol
Entropy at 298.15 K (vibrations below 60 cm^-1 counted as 60): 525.2 J/(mol K)
Rotational constants (GHz): 0.735, 0.238, 0.214

38
c1csc(N[C@@]23CCC[C@@H]2[C@@H]2OCC[C@H]2CC3)n1 C14H20N2OS
H 2.67 -0.95 0.60
H -1.60 2.26 -0.98
C 0.19 -1.29 -0.51
H -1.26 0.17 -2.32
C 1.00 0.67 2.57
H -1.75 -1.15 0.35
C -1.29 1.32 -0.52
H -3.97 -2.24 -1.32
H 0.17 -1.04 1.94
S 0.79 0.28 4.26
H -3.28 -1.89 -2.91
C -1.74 0.13 -1.34
C 0.23 1.27 -0.40
C 1.71 1.69 4.66
H 2.82 0.73 0.10
H 2.67 3.23 3.50
N 0.41 -0.12 1.62
C -3.19 -1.69 -1.85
H 0.62 2.09 0.19
C 1.01 -1.41 -1.81
H 0.48 -0.96 -2.65
C 2.34 -0.68 -1.53
H 2.46 0.17 -2.21
C -3.22 -0.18 -1.54
H -3.69 0.39 -2.33
H -1.75 1.28 0.48
O -1.90 -2.18 -1.43
C 2.09 2.32 3.53
H 1.15 -2.46 -2.06
C -1.31 -1.15 -0.66
H 0.41 -2.15 0.12
N 1.69 1.75 2.34
H 1.92 1.95 5.68
H 0.66 1.38 -1.41
H 3.20 -1.32 -1.69
H -3.77 0.01 -0.61
C 0.77 -0.04 0.20
C 2.27 -0.19 -0.08

c1csc(NC[C@@H]2COC[C@@]34OCCCN[C@@H]3CNC[C@@H]24)c1, C16H25N3O2S

Harmonic vibrations (cm^-1): 20, 36, 45, 82, 101, 124, 136, 147, 175, 222, 237, 250, 257, 276, 286, 310, 330, 335, 370, 375, 402, 429, 444, 449, 505, 508, 522, 533, 542, 553, 571, 591, 633, 647, 671, 679, 729, 745, 777, 780, 814, 838, 852, 858, 859, 897, 912, 921, 932, 947, 956, 963, 984, 989, 1003, 1015, 1034, 1058, 1063, 1085, 1092, 1096, 1119, 1142, 1148, 1162, 1165, 1167, 1174, 1184, 1187, 1213, 1237, 1244, 1263, 1270, 1276, 1280, 1285, 1296, 1302, 1322, 1327, 1340, 1342, 1356, 1363, 1378, 1382, 1392, 1394, 1401, 1405, 1413, 1415, 1426, 1431, 1473, 1480, 1490, 1490, 1501, 1503, 1512, 1513, 1515, 1516, 1525, 1571, 1599, 2948, 2949, 2966, 2994, 3013, 3019, 3022, 3024, 3028, 3028, 3034, 3047, 3072, 3076, 3082, 3087, 3101, 3110, 3111, 3211, 3228, 3261, 3500, 3546, 3561
Zero-point energy: 257.2 kcal/mol
Entropy at 298.15 K (vibrations below 60 cm^-1 counted as 60): 584.8 J/(mol K)
Rotational constants (GHz): 0.407, 0.191, 0.162

47
c1csc(NC[C@@H]2COC[C@@]34OCCCN[C@@H]3CNC[C@@H]24)c1 C16H25N3O2S
H 1.80 0.15 -1.75
H 0.82 3.15 1.17
C 0.65 -4.86 2.56
H 0.00 1.49 2.73
C -1.49 2.29 -0.33
C 0.49 1.08 0.69
H -1.19 3.28 -0.67
H -0.76 -1.26 0.63
C -0.48 -1.03 -2.94
N -0.71 -1.59 1.59
H -1.00 -1.46 -3.81
H -2.35 1.97 -0.93
C 0.34 -3.48 2.81
O -1.86 2.44 1.02
H -2.36 0.43 1.16
C -0.37 0.82 1.96
C -0.25 -2.88 1.72
C 1.42 2.26 0.92
S -0.41 -4.00 0.40
C 0.31 -5.27 1.32
H -0.72 -0.68 3.46
C -1.49 -0.32 -2.06
O -0.92 -0.03 -0.79
C -0.35 1.28 -0.57
H 1.38 -0.69 -3.95
H 0.43 -6.25 0.87
H 0.53 -2.98 3.74
H -0.06 -1.86 -2.36
C 0.51 1.74 -1.78
N 1.30 0.70 -2.42
H -1.88 0.58 -2.54
H 2.06 2.04 1.78
H 1.11 -5.50 3.30
H -2.34 1.37 2.67
H 1.13 0.21 0.50
C 1.43 2.89 -1.37
C 0.63 -0.10 -3.43
H -2.35 -0.97 -1.86
C -0.20 -0.60 2.51
H 0.87 -0.77 2.71
H 2.06 3.12 -2.22
C -1.82 1.20 1.72
H 0.21 0.59 -4.16
H 2.97 3.14 -0.07
N 2.25 2.46 -0.25
H -0.17 2.12 -2.55
H 0.83 3.78 -1.12

c1csc(NC[C@@H]2COC[C@@]34OCCCN[C@@H]3CNC[C@H]24)c1, C16H25N3O2S

Harmonic vibrations (cm^-1): 29, 34, 52, 75, 81, 113, 144, 167, 189, 193, 228, 248, 274, 285, 294, 313, 323, 336, 374, 389, 412, 420, 452, 478, 486, 505, 515, 524, 557, 568, 577, 618, 636, 676, 683, 711, 726, 747, 775, 794, 794, 813, 856, 858, 866, 881, 898, 906, 927, 938, 942, 960, 971, 987, 1015, 1033, 1052, 1055, 1061, 1068, 1083, 1103, 1105, 1129, 1144, 1153, 1162, 1169, 1171, 1187, 1206, 1215, 1223, 1244, 1249, 1262, 1273, 1279, 1290, 1300, 1304, 1323, 1331, 1336, 1348, 1353, 1361, 1375, 1380, 1390, 1393, 1399, 1402, 1410, 1420, 1424, 1428, 1476, 1481, 1488, 1491, 1499, 1503, 1508, 1513, 1517, 1520, 1524, 1534, 1589, 2962, 2971, 2980, 2985, 3012, 3018, 3019, 3025, 3035, 3042, 3045, 3060, 3070, 3085, 3089, 3104, 3108, 3116, 3131, 3212, 3229, 3260, 3505, 3564, 3600
Zero-point energy: 257.4 kcal/mol
Entropy at 298.15 K (vibrations below 60 cm^-1 counted as 60): 586.3 J/(mol K)
Rotational constants (GHz): 0.577, 0.141, 0.130

47
c1csc(NC[C@@H]2COC[C@@]34OCCCN[C@@H]3CNC[C@H]24)c1 C16H25N3O2S
H 1.64 0.80 0.66
C -0.97 0.58 1.56
H 0.85 5.17 2.95
C 1.16 -3.70 -1.68
H -1.51 -0.64 -2.58
H 0.52 -1.48 -3.17
H 0.05 0.58 1.93
C 1.07 -1.29 -2.24
H -1.14 -3.00 -0.04
H 0.25 -3.73 -2.29
C -1.32 2.64 2.81
H 3.35 0.86 -1.25
C -1.06 4.86 3.89
O 0.31 -1.53 0.12
N -1.84 1.42 2.38
H -2.32 0.92 3.10
H -3.19 0.82 0.16
C 0.09 0.59 -0.83
H -1.34 -0.44 1.62
C 1.49 1.02 -0.39
H 0.59 2.82 1.81
H -2.54 1.11 -1.47
C -2.37 0.59 -0.51
H 1.56 2.11 -0.52
H -0.19 -2.95 1.43
C 2.03 -0.13 -2.47
C 0.82 -3.90 -0.20
C -0.15 3.26 2.47
S -2.26 3.63 3.88
C 0.03 -0.91 -1.13
C -1.39 -1.19 -1.64
H 2.50 -2.24 -1.21
N 2.51 0.30 -1.16
H -1.54 -2.25 -1.86
H 2.88 -0.51 -3.04
H 1.56 0.66 -3.06
H 1.77 -4.54 -2.01
H 1.75 -3.87 0.36
N 1.87 -2.47 -1.97
C -0.01 4.54 3.09
H 0.39 -4.89 -0.05
H -1.05 2.14 0.10
O -2.39 -0.81 -0.72
H -1.20 5.75 4.49
C -0.13 -2.86 0.35
C -1.04 1.05 0.10
H -0.11 1.09 -1.79